Calculated geometry (isolated molecules, Å, at the energy minimum):

26
C12H10O3S
H 1.805 -0.748 2.225
O -0.557 0.458 3.198
C 0.188 1.270 0.815
H 2.775 0.760 2.158
C -0.159 1.573 -1.931
H -0.471 -1.270 1.699
C -1.034 -2.019 -1.562
C -1.440 -3.151 -2.420
H -1.119 -3.158 0.259
C -0.794 -0.794 -2.131
H -1.531 -2.913 -3.495
C -0.397 0.309 -1.339
C -0.244 0.136 0.065
C 1.975 0.230 2.667
H 2.190 0.136 3.729
O -1.661 -4.267 -2.011
C 0.230 2.644 -1.172
S 0.497 1.193 2.562
C -0.524 -1.141 0.630
H -0.907 -0.659 -3.201
H 0.405 3.607 -1.627
C 0.417 2.484 0.215
C -0.903 -2.188 -0.164
H 0.740 3.314 0.827
H -0.294 1.676 -3.000
O 0.812 2.518 3.004
SMILES: CS(=O)(=O)c1cccc2cc(C=O)ccc12

30
C12H13NO4
O -0.920 3.748 1.030
H 3.647 -3.457 0.204
H 1.620 -3.862 -3.547
C 1.906 -2.243 -0.059
C 2.840 -3.178 -0.462
C -0.261 -0.245 0.655
C 0.773 -2.469 -2.156
C 2.753 -3.776 -1.725
O -2.211 1.019 0.080
C -1.347 0.719 0.867
C 0.847 -1.868 -0.896
C -1.929 3.525 1.638
H -0.034 -2.193 -2.823
H 3.760 -4.886 -3.096
C -2.249 2.241 2.372
H 0.428 -0.390 1.474
O -2.935 4.395 1.797
C -2.728 5.660 1.157
C -0.163 -0.890 -0.517
H -2.219 2.429 3.442
O -1.276 1.250 2.114
C 1.705 -3.408 -2.569
H -3.603 6.253 1.394
H -1.826 6.132 1.538
H 2.003 -1.797 0.922
H -2.633 5.523 0.083
N 3.660 -4.759 -2.103
H 4.549 -4.720 -1.636
H -0.915 -0.659 -1.264
H -3.244 1.907 2.087
SMILES: COC(=O)COC(=O)/C=C/c1ccc(N)cc1

33
C12H17NO2S
H 0.717 3.163 1.594
H 2.383 1.252 0.696
C -3.182 -2.936 0.012
H -0.413 0.367 -2.029
H 2.864 1.563 -0.987
C -2.527 -0.836 -0.962
H -1.562 -4.109 0.808
H 0.636 2.605 -1.405
H -3.944 -3.657 0.270
H -2.795 0.083 -1.467
S 0.797 -2.737 0.346
O 1.594 -2.614 -0.833
C 2.464 3.396 0.298
O 0.738 -3.969 1.067
C 0.945 3.455 0.568
C -3.518 -1.751 -0.632
C -1.853 -3.194 0.316
C -0.868 -2.268 -0.022
C -0.186 0.009 -1.022
H 3.139 3.594 1.127
C 0.777 2.248 -0.381
H 1.328 -1.880 2.327
H 0.824 -0.390 -1.058
H 2.737 4.031 -0.543
H 2.219 -1.212 1.071
C -1.182 -1.064 -0.669
N 1.317 -1.554 1.371
C -0.251 1.190 -0.051
H -1.254 1.625 -0.071
C 2.274 1.931 -0.151
H -0.082 0.826 0.966
H 0.412 4.374 0.331
H -4.548 -1.541 -0.882
SMILES: NS(=O)(=O)c1ccccc1CCC1CCC1

17
C8H6BrFS
C -1.777 -0.097 -0.679
H -0.229 2.090 -0.333
H 1.747 -1.885 1.848
H -0.425 -2.071 0.640
C 1.299 -1.029 1.367
H -2.390 0.783 -0.488
H -2.326 -0.986 -0.372
C -1.523 -0.158 -2.162
F 3.106 0.295 2.064
S -1.687 1.050 -3.202
Br -0.893 -1.882 -2.712
C 1.410 1.328 0.816
C 0.086 -1.119 0.692
C -0.474 -0.001 0.081
H 1.940 2.266 0.880
C 0.198 1.218 0.146
C 1.936 0.197 1.413
SMILES: Fc1ccc(CC(=S)Br)cc1

28
C13H7N7O
C 0.813 -1.297 -1.209
N 0.293 0.189 0.595
H -1.243 2.041 4.456
C -2.482 2.318 1.308
N 0.228 -1.990 -2.208
N -4.398 3.736 1.367
C 2.177 -1.311 -0.914
H -1.158 -0.509 -0.723
C 2.920 -2.115 -1.749
H -3.717 2.906 -0.374
H 2.578 -0.730 -0.098
N -4.242 3.880 2.718
H 0.380 0.628 3.127
C 4.417 -3.231 -2.796
N -3.283 3.301 3.354
N -1.626 1.549 0.590
C -0.656 0.973 1.266
C -1.333 1.892 3.390
C -2.388 2.517 2.685
C 0.978 -2.755 -2.994
O 4.259 -2.362 -1.750
C 2.351 -2.842 -2.787
H 5.423 -3.564 -2.977
C -0.462 1.127 2.671
H 0.486 -3.300 -3.788
C -0.115 -0.488 -0.409
N 3.356 -3.555 -3.444
C -3.556 2.991 0.693
SMILES: C(=N\c1ccc2nnncc2n1)/c1cc2ocnc2cn1

28
C9H15NO3
H 1.458 0.072 2.199
O 1.058 3.556 -3.035
H -2.176 2.407 -0.374
H 0.986 -3.611 1.726
H -1.637 -2.058 1.974
H 1.972 -1.521 2.776
H 1.254 3.658 -3.975
H -0.234 -3.472 0.459
H -0.077 -1.354 -0.732
H 0.211 2.892 -0.780
H -2.425 2.089 -2.180
N -0.060 -0.852 0.138
O -0.390 2.097 -3.928
H -0.979 -0.574 2.683
H 2.439 -0.974 1.160
C -0.740 -1.589 2.378
C -0.403 0.457 0.104
C 0.373 -1.586 1.335
C -0.328 2.379 -1.560
H -0.749 0.279 -2.089
O -0.414 1.188 1.083
H 1.452 -3.026 0.128
H -0.420 -2.154 3.254
C 0.079 2.634 -2.955
C -0.777 0.963 -1.252
C 0.661 -3.010 0.879
C -1.777 2.069 -1.318
C 1.642 -0.957 1.904
SMILES: CC(C)(C)NC(=O)[C@H]1C[C@@H]1C(=O)O